Conformers (calculated, isolated molecules, atoms numbered as in the SMILES, hydrogens last, from a machine-learned potential, ±0.1 kcal/mol)

**C=C[C@H](OC)OC(=O)C[N+](=O)[O-]**

| conformer | shape | energy above the lowest (kcal/mol) |
| --- | --- | --- |
| 1 | C1-C2-C3-O4 -138°; C2-C3-O4-C5 170°; C2-C3-O6-C7 -89°; C3-O6-C7-O8 -3°; O6-C7-C9-N10 171° | 0.00 |
| 2 | C1-C2-C3-O4 -129°; C2-C3-O4-C5 171°; C2-C3-O6-C7 -137°; C3-O6-C7-O8 -2°; O6-C7-C9-N10 173° | 0.01 |
| 3 | C1-C2-C3-O4 -9°; C2-C3-O4-C5 168°; C2-C3-O6-C7 -137°; C3-O6-C7-O8 1°; O6-C7-C9-N10 180° | 0.21 |
| 4 | C1-C2-C3-O4 -10°; C2-C3-O4-C5 168°; C2-C3-O6-C7 -136°; C3-O6-C7-O8 -8°; O6-C7-C9-N10 -45° | 0.65 |
| 5 | C1-C2-C3-O4 130°; C2-C3-O4-C5 168°; C2-C3-O6-C7 -137°; C3-O6-C7-O8 0°; O6-C7-C9-N10 175° | 0.72 |

**C=C/C=C(/C(=O)O)C(=O)c1ccc([N+](=O)[O-])cc1**

| conformer | shape | energy above the lowest (kcal/mol) |
| --- | --- | --- |
| 1 | C1-C2-C3-C4 178°; C3-C4-C5-O6 9°; C4-C5-O7-H23 179°; C3-C4-C8-O9 56°; C4-C8-C10-C11 17° | 0.00 |
| 2 | C1-C2-C3-C4 180°; C3-C4-C5-O6 -25°; C4-C5-O7-H23 -2°; C3-C4-C8-O9 -138°; C4-C8-C10-C11 -157°; hydrogen bond O7-H···O9 1.77 Å | 0.20 |
| 3 | C1-C2-C3-C4 -41°; C3-C4-C5-O6 27°; C4-C5-O7-H23 1°; C3-C4-C8-O9 135°; C4-C8-C10-C11 157°; hydrogen bond O7-H···O9 1.80 Å | 3.26 |

**O=C(N[C@H]1CC[C@H]2SC[C@H]3CCCC[C@@]321)c1cccs1**

| conformer | shape | energy above the lowest (kcal/mol) |
| --- | --- | --- |
| 1 | O1-C2-N3-C4 -4°; C2-N3-C4-C5 131°; O1-C2-C16-C17 175°; C9 on C10 equatorial; C4 on C15 axial; C7 on C15 equatorial | 0.00 |
| 2 | O1-C2-N3-C4 4°; C2-N3-C4-C5 128°; O1-C2-C16-C17 -7°; C9 on C10 equatorial; C4 on C15 axial; C7 on C15 equatorial | 0.19 |
| 3 | O1-C2-N3-C4 4°; C2-N3-C4-C5 131°; O1-C2-C16-C17 8°; C9 on C10 equatorial; C4 on C15 axial; C7 on C15 equatorial | 0.24 |
| 4 | O1-C2-N3-C4 -2°; C2-N3-C4-C5 130°; O1-C2-C16-C17 3° | 5.52 |